Enthalpies of homolysis, calculated (isolated molecules, 298.15 K, ±0.5 kcal/mol):

C=CCC1CCCO1

bond,radicals formed,enthalpy of homolysis (kcal/mol)
C-C,[CH]=C + [CH2]C1CCCO1,101.9
C-C,[CH2]C=C + [CH]1CCCO1,71.1
C-H,[CH]=CCC1CCCO1 + [H],110.9
C-H,C=[C]CC1CCCO1 + [H],108.0
C-H,C=C[CH]C1CCCO1 + [H],86.8
C-H,C=CC[C]1CCCO1 + [H],92.8
C-H,C=CCC1[CH]CCO1 + [H],98.4
C-H,C=CCC1C[CH]CO1 + [H],97.9
C-H,C=CCC1CC[CH]O1 + [H],93.5

C=CC(CC(C=C)c1ccccc1)NC(C)=O

bond,radicals formed,enthalpy of homolysis (kcal/mol)
C-C,[CH]=C + C=CC(C[CH]NC(C)=O)c1ccccc1,92.3
C-C,C=C[CH]NC(C)=O + [CH2]C(C=C)c1ccccc1,70.7
C-C,[CH2]C(C=C)NC(C)=O + C=C[CH]c1ccccc1,68.5
C-C,C=CC(C[CH]c1ccccc1)NC(C)=O + [CH]=C,86.6
C-C,C=C[CH]CC(C=C)NC(C)=O + [c]1ccccc1,87.8
C-N,C=C[CH]CC(C=C)c1ccccc1 + CC([NH])=O,82.0
C-N,C=CC([NH])CC(C=C)c1ccccc1 + C[C]=O,96.8
C-C,C=CC(CC(C=C)c1ccccc1)N[C]=O + [CH3],88.1
C-H,[CH]=CC(CC(C=C)c1ccccc1)NC(C)=O + [H],110.6
C-H,C=[C]C(CC(C=C)c1ccccc1)NC(C)=O + [H],107.7
C-H,C=C[C](CC(C=C)c1ccccc1)NC(C)=O + [H],80.1
C-H,C=CC([CH]C(C=C)c1ccccc1)NC(C)=O + [H],99.5
C-H,C=C[C](CC(C=C)NC(C)=O)c1ccccc1 + [H],78.3
C-H,C=[C]C(CC(C=C)NC(C)=O)c1ccccc1 + [H],106.9
C-H,[CH]=CC(CC(C=C)NC(C)=O)c1ccccc1 + [H],110.3
C-H,C=CC(CC(C=C)c1[c]cccc1)NC(C)=O + [H],111.0
C-H,C=CC(CC(C=C)c1c[c]ccc1)NC(C)=O + [H],112.5
C-H,C=CC(CC(C=C)c1cc[c]cc1)NC(C)=O + [H],112.0
N-H,C=CC(CC(C=C)c1ccccc1)[N]C(C)=O + [H],106.3
C-H,[CH2]C(=O)NC(C=C)CC(C=C)c1ccccc1 + [H],98.7

NCC1CCCCC1[N+](=O)[O-]

bond,radicals formed,enthalpy of homolysis (kcal/mol)
C-N,[NH2] + [CH2]C1CCCCC1[N+](=O)[O-],87.1
C-C,[CH2]N + O=[N+]([O-])C1[CH]CCCC1,83.4
N-H,[NH]CC1CCCCC1[N+](=O)[O-] + [H],99.9
C-H,N[CH]C1CCCCC1[N+](=O)[O-] + [H],92.9
C-H,NC[C]1CCCCC1[N+](=O)[O-] + [H],97.8
C-H,NCC1[CH]CCCC1[N+](=O)[O-] + [H],99.9
C-H,NCC1C[CH]CCC1[N+](=O)[O-] + [H],99.2
C-H,NCC1CC[CH]CC1[N+](=O)[O-] + [H],99.4
C-H,NCC1CCC[CH]C1[N+](=O)[O-] + [H],100.7
C-H,NCC1CCCC[C]1[N+](=O)[O-] + [H],97.6
C-N,NCC1[CH]CCCC1 + O=[N+][O-],64.6